## Conformers (calculated, gas phase, atoms numbered as in the SMILES, hydrogens last, machine-learned potential, ±0.1 kcal/mol)

### NCCCP(=O)(O)O

{"conformer": "1", "shape": "H9-N1-C2-C3 173°; N1-C2-C3-C4 67°; C2-C3-C4-P5 -73°; C3-C4-P5-O6 -47°; C4-P5-O7-H17 127°; hydrogen bond O8-H···N1 1.76 Å", "energy_above_the_lowest_kcal_per_mol": 0.00}
{"conformer": "2", "shape": "H9-N1-C2-C3 -55°; N1-C2-C3-C4 -49°; C2-C3-C4-P5 -44°; C3-C4-P5-O6 -47°; C4-P5-O7-H17 118°; hydrogen bond O8-H···N1 1.75 Å", "energy_above_the_lowest_kcal_per_mol": 1.50}
{"conformer": "3", "shape": "H9-N1-C2-C3 -55°; N1-C2-C3-C4 -47°; C2-C3-C4-P5 -46°; C3-C4-P5-O6 -160°; C4-P5-O7-H17 -16°; hydrogen bond O7-H···N1 1.74 Å", "energy_above_the_lowest_kcal_per_mol": 2.37}
{"conformer": "4", "shape": "H9-N1-C2-C3 173°; N1-C2-C3-C4 -63°; C2-C3-C4-P5 175°; C3-C4-P5-O6 179°; C4-P5-O7-H17 147°", "energy_above_the_lowest_kcal_per_mol": 6.52}
{"conformer": "5", "shape": "H9-N1-C2-C3 73°; N1-C2-C3-C4 -52°; C2-C3-C4-P5 -51°; C3-C4-P5-O6 70°; C4-P5-O7-H17 149°", "energy_above_the_lowest_kcal_per_mol": 6.56}

### C#CCOCF

{"conformer": "1", "shape": "C2-C3-O4-C5 65°; C3-O4-C5-F6 68°", "energy_above_the_lowest_kcal_per_mol": 0.00}
{"conformer": "2", "shape": "C2-C3-O4-C5 -168°; C3-O4-C5-F6 -68°", "energy_above_the_lowest_kcal_per_mol": 1.31}
{"conformer": "3", "shape": "C2-C3-O4-C5 -85°; C3-O4-C5-F6 73°", "energy_above_the_lowest_kcal_per_mol": 2.22}
{"conformer": "4", "shape": "C2-C3-O4-C5 66°; C3-O4-C5-F6 168°", "energy_above_the_lowest_kcal_per_mol": 4.38}
{"conformer": "5", "shape": "C2-C3-O4-C5 180°; C3-O4-C5-F6 -180°", "energy_above_the_lowest_kcal_per_mol": 5.86}

### Cc1ccc(C(=O)CC(=O)CF)cc1

{"conformer": "1", "shape": "C4-C5-C6-O7 -179°; C5-C6-C8-C9 177°; C6-C8-C9-O10 113°; C8-C9-C11-F12 -14°", "energy_above_the_lowest_kcal_per_mol": 0.00}
{"conformer": "2", "shape": "C4-C5-C6-O7 -176°; C5-C6-C8-C9 174°; C6-C8-C9-O10 114°; C8-C9-C11-F12 -13°", "energy_above_the_lowest_kcal_per_mol": 0.02}
{"conformer": "3", "shape": "C4-C5-C6-O7 168°; C5-C6-C8-C9 88°; C6-C8-C9-O10 -99°; C8-C9-C11-F12 -173°", "energy_above_the_lowest_kcal_per_mol": 1.63}
{"conformer": "4", "shape": "C4-C5-C6-O7 169°; C5-C6-C8-C9 89°; C6-C8-C9-O10 -95°; C8-C9-C11-F12 36°", "energy_above_the_lowest_kcal_per_mol": 1.87}

### O=C(C/C=C/CCO)c1nc(B(O)O)c2sc(Br)nc2n1

{"conformer": "1", "shape": "O1-C2-C3-C4 -86°; C2-C3-C4-C5 -130°; C4-C5-C6-C7 -128°; C5-C6-C7-O8 59°; C6-C7-O8-H30 170°; hydrogen bond O14-H···O8 2.00 Å", "energy_above_the_lowest_kcal_per_mol": 0.00}
{"conformer": "2", "shape": "O1-C2-C3-C4 -103°; C2-C3-C4-C5 -109°; C4-C5-C6-C7 -117°; C5-C6-C7-O8 -177°; C6-C7-O8-H30 -180°; hydrogen bond O13-H···N10 2.28 Å", "energy_above_the_lowest_kcal_per_mol": 0.13}
{"conformer": "3", "shape": "O1-C2-C3-C4 -113°; C2-C3-C4-C5 104°; C4-C5-C6-C7 -115°; C5-C6-C7-O8 -176°; C6-C7-O8-H30 -178°; hydrogen bond O14-H···N10 2.29 Å", "energy_above_the_lowest_kcal_per_mol": 0.53}
{"conformer": "4", "shape": "O1-C2-C3-C4 -98°; C2-C3-C4-C5 -111°; C4-C5-C6-C7 -107°; C5-C6-C7-O8 -57°; C6-C7-O8-H30 -163°; hydrogen bond O13-H···O8 1.88 Å", "energy_above_the_lowest_kcal_per_mol": 4.16}

### O=C(C/C=C\CCO)c1nc(B(O)O)c2sc(Br)nc2n1

{"conformer": "1", "shape": "O1-C2-C3-C4 -91°; C2-C3-C4-C5 -114°; C4-C5-C6-C7 -92°; C5-C6-C7-O8 -175°; C6-C7-O8-H30 -56°; hydrogen bond O13-H···N10 2.29 Å", "energy_above_the_lowest_kcal_per_mol": 0.00}
{"conformer": "2", "shape": "O1-C2-C3-C4 111°; C2-C3-C4-C5 -82°; C4-C5-C6-C7 -96°; C5-C6-C7-O8 -59°; C6-C7-O8-H30 68°; hydrogen bond O14-H···N10 2.28 Å", "energy_above_the_lowest_kcal_per_mol": 0.45}
{"conformer": "3", "shape": "O1-C2-C3-C4 2°; C2-C3-C4-C5 150°; C4-C5-C6-C7 -119°; C5-C6-C7-O8 -178°; C6-C7-O8-H30 62°; hydrogen bond O14-H···N10 2.27 Å", "energy_above_the_lowest_kcal_per_mol": 1.45}
{"conformer": "4", "shape": "O1-C2-C3-C4 -117°; C2-C3-C4-C5 70°; C4-C5-C6-C7 -107°; C5-C6-C7-O8 -60°; C6-C7-O8-H30 79°", "energy_above_the_lowest_kcal_per_mol": 1.94}
{"conformer": "5", "shape": "O1-C2-C3-C4 -106°; C2-C3-C4-C5 -110°; C4-C5-C6-C7 -125°; C5-C6-C7-O8 -63°; C6-C7-O8-H30 178°", "energy_above_the_lowest_kcal_per_mol": 8.75}

### CSC/C(O)=C/c1ccc(C#N)cc1

{"conformer": "1", "shape": "C1-S2-C3-C4 -61°; S2-C3-C4-O5 -47°; C3-C4-O5-H20 18°; C4-C6-C7-C8 175°", "energy_above_the_lowest_kcal_per_mol": 0.00}
{"conformer": "2", "shape": "C1-S2-C3-C4 150°; S2-C3-C4-O5 -52°; C3-C4-O5-H20 21°; C4-C6-C7-C8 -5°", "energy_above_the_lowest_kcal_per_mol": 2.84}
{"conformer": "3", "shape": "C1-S2-C3-C4 -70°; S2-C3-C4-O5 -74°; C3-C4-O5-H20 -174°; C4-C6-C7-C8 -142°", "energy_above_the_lowest_kcal_per_mol": 3.83}
{"conformer": "4", "shape": "C1-S2-C3-C4 82°; S2-C3-C4-O5 -71°; C3-C4-O5-H20 -174°; C4-C6-C7-C8 -141°", "energy_above_the_lowest_kcal_per_mol": 4.19}
{"conformer": "5", "shape": "C1-S2-C3-C4 82°; S2-C3-C4-O5 -71°; C3-C4-O5-H20 171°; C4-C6-C7-C8 -42°", "energy_above_the_lowest_kcal_per_mol": 4.25}